# Calculated electron affinities of radicals (gas phase, 298.15 K, from a machine-learned potential, ±2 kJ/mol)

radical                         anion                            electron affinity (kJ/mol)
N[C](C(=O)OCC(F)(F)F)C1CC1      N[C-](C(=O)OCC(F)(F)F)C1CC1      133.2
[NH]C(C(=O)OCC(=O)O)C1CC1       [NH-]C(C(=O)OCC(=O)O)C1CC1       139.7
[NH]C(C(=O)OCC(F)(F)F)C1CC1     [NH-]C(C(=O)OCC(F)(F)F)C1CC1     157.8
[NH]C(C(=O)OCC(F)(F)F)c1ccccc1  [NH-]C(C(=O)OCC(F)(F)F)c1ccccc1  173.1
N[C](C(=O)OCC(F)(F)F)c1ccccc1   N[C-](C(=O)OCC(F)(F)F)c1ccccc1   174.0
N[C](C(=O)O)C(=O)OCc1ccccc1     N[C-](C(=O)O)C(=O)OCc1ccccc1     189.7
N[C](C(=O)OCC(=O)O)C1CC1        N[C-](C(=O)OCC(=O)O)C1CC1        193.7
N[C](C(=O)O)C(=O)OCC1CC1        N[C-](C(=O)O)C(=O)OCC1CC1        194.2
NC(C(=O)O[CH]C(=O)O)C1CC1       NC(C(=O)O[CH-]C(=O)O)C1CC1       198.7
N[C](C(=O)O)C(=O)OCCc1ccccc1    N[C-](C(=O)O)C(=O)OCCc1ccccc1    200.3
NC(C(=O)O[CH]C(=O)O)c1ccccc1    NC(C(=O)O[CH-]C(=O)O)c1ccccc1    205.7
N[C](C(=O)O)C(=O)OCCl           N[C-](C(=O)O)C(=O)OCCl           205.8
N[C](C(=O)OCC(=O)O)c1ccccc1     N[C-](C(=O)OCC(=O)O)c1ccccc1     212.8
N[C](C(=O)O)C(=O)OCS            N[C-](C(=O)O)C(=O)OCS            214.9
N[C](C(=O)O)C(=O)OCO            N[C-](C(=O)O)C(=O)OCO            218.3
NC(C(=O)O)C(=O)O[CH]C(=O)O      NC(C(=O)O)C(=O)O[CH-]C(=O)O      241.3
NC(C(=O)O)C(=O)OC[S]            NC(C(=O)O)C(=O)OC[S-]            248.4
N[C](C(=O)O)C(=O)OCC(=O)O       N[C-](C(=O)O)C(=O)OCC(=O)O       271.3
NC(C(=O)OCC([O])=O)C1CC1        NC(C(=O)OCC(=O)[O-])C1CC1        386.9
NC(C(=O)OCC([O])=O)c1ccccc1     NC(C(=O)OCC(=O)[O-])c1ccccc1     391.4
NC(C([O])=O)C(=O)OCc1ccccc1     NC(C(=O)[O-])C(=O)OCc1ccccc1     397.0
NC(C(=O)O)C(=O)OCC([O])=O       NC(C(=O)O)C(=O)OCC(=O)[O-]       430.2
NC(C([O])=O)C(=O)OCC(=O)O       NC(C(=O)[O-])C(=O)OCC(=O)O       470.9